Distorted molecules, calculated positions (pm) and forces (nN, ±0.014). Atoms in the order of the SMILES, hydrogens last

**N#CC/C=C(/OC(F)(F)F)C1CC1**

Energy above the relaxed shape: 1101 zJ

21
positions, forces
N 299.2 244.1 -155.1 -7.171 -7.485 12.061
C 243.8 182.7 -55.2 8.263 7.065 -10.052
C 204.6 108.1 69.2 -5.500 -1.505 -7.458
C 126.8 -21.4 0.6 13.215 -1.866 5.087
C -0.9 -33.7 6.5 2.177 2.063 -2.555
O -63.6 -143.8 -30.7 -2.969 0.895 -0.444
C -4.9 -253.1 -1.8 -4.554 -8.152 -21.007
F 103.2 -294.8 -88.5 -2.337 2.481 1.998
F 27.0 -281.5 105.3 3.382 -3.132 15.467
F -110.7 -349.2 -60.8 3.385 2.422 3.405
C -74.4 83.7 11.0 -8.141 -0.348 -2.408
C -207.0 63.7 65.1 0.684 23.358 -5.746
C -211.8 91.9 -88.4 1.905 -4.179 0.691
H 120.7 166.5 110.1 2.001 -0.402 1.818
H 282.4 54.5 116.2 1.405 1.121 1.914
H 214.7 -109.3 9.6 -4.851 3.200 -1.590
H -31.6 175.1 5.5 2.229 3.834 0.641
H -261.6 145.4 120.3 1.735 -1.403 -0.457
H -236.4 -15.8 87.7 -6.257 -19.417 5.552
H -246.8 189.9 -136.6 1.492 -2.740 1.768
H -219.4 -10.5 -146.1 -0.092 4.191 1.318

**O=C[C@H](CCl)C(=O)O**

Energy above the relaxed shape: 35 zJ

13
positions, forces
O -160.1 -134.1 152.9 0.093 -0.122 -0.198
C -46.0 -104.1 128.7 -0.017 1.199 0.501
C -11.6 24.1 48.8 0.142 -6.765 -5.006
C -117.2 43.9 -62.3 0.320 0.600 0.822
Cl -109.7 -80.2 -190.3 0.227 0.107 0.420
C 127.8 7.1 -14.0 -0.346 0.943 0.985
O 205.7 -81.6 8.0 -0.339 -0.066 -0.148
O 156.0 112.7 -92.3 0.098 -0.093 -0.177
H 39.0 -160.6 169.1 0.011 -0.124 -0.217
H -11.2 103.4 111.4 -0.020 4.324 3.263
H -101.9 140.0 -109.9 -0.112 -0.002 -0.122
H -215.8 37.8 -17.5 -0.035 -0.004 -0.076
H 245.0 98.5 -127.0 -0.020 0.004 -0.047

**CS(=O)(=O)/C=C(/O)Cc1ccc(C#N)cc1**

Energy above the relaxed shape: 203 zJ

27
positions, forces
C -126.0 -194.1 -174.4 2.506 1.564 -3.539
S -11.8 -285.7 -75.4 -5.632 3.891 6.460
O 2.9 -412.4 -134.0 0.962 -2.770 -1.078
O -73.7 -269.8 61.6 2.863 -1.110 -4.338
C 135.4 -200.8 -80.5 1.581 1.311 -0.148
C 182.9 -106.9 8.1 -3.981 -4.905 -1.209
O 300.3 -57.5 -8.2 5.925 2.077 -3.256
C 120.0 -58.4 134.7 2.587 -1.716 2.468
C 40.6 60.4 105.9 -6.095 2.114 -0.746
C -106.0 50.9 109.4 3.805 0.949 -0.044
C -185.9 160.6 82.8 4.106 1.771 -1.456
C -116.9 283.8 40.6 -5.993 -2.083 1.768
C -205.1 399.0 17.5 4.339 -4.273 0.531
N -267.3 490.6 -8.4 -2.491 3.228 -0.707
C 19.3 288.5 36.9 -0.978 6.673 -1.424
C 93.4 182.9 67.1 6.359 -5.260 1.793
H -88.0 -191.6 -281.7 -0.208 0.368 2.128
H -216.7 -246.9 -184.6 -1.741 -1.244 0.832
H -141.2 -92.5 -136.1 0.227 -0.663 -0.055
H 194.8 -226.6 -169.7 -0.350 0.228 0.853
H 344.7 -81.6 -96.2 -1.933 0.486 2.975
H 60.4 -138.9 186.1 1.126 1.430 -1.160
H 211.5 -30.1 197.3 -2.145 -0.621 -0.774
H -143.6 -45.5 133.4 -0.939 -0.856 0.386
H -291.4 151.4 87.3 -1.136 0.419 -0.027
H 66.1 387.5 16.3 -0.510 -1.583 -0.012
H 206.5 186.0 67.5 -2.255 0.580 -0.222

**CC(=O)O[C@H](O)C(C)=O**

Energy above the relaxed shape: 195 zJ

17
positions, forces
C 115.2 238.5 86.1 5.136 -7.298 -1.323
C 42.2 101.7 103.3 5.544 0.306 -6.958
O -37.0 63.8 178.5 -3.683 -0.302 4.378
O 88.9 11.8 -1.4 -0.593 3.244 2.853
C 45.0 -125.2 13.1 -2.944 2.396 0.766
O 149.2 -202.8 -13.3 0.844 -2.840 -4.624
C -64.9 -128.3 -96.8 2.656 -6.409 -4.953
C -192.1 -60.1 -79.9 0.107 2.632 -1.824
O -39.3 -197.9 -201.6 -0.802 3.866 5.388
H 82.6 303.5 155.4 -2.020 3.775 3.409
H 108.5 270.3 -16.5 -0.075 0.275 -0.266
H 231.2 213.4 110.4 -4.319 1.018 -1.134
H 2.4 -139.1 117.8 0.982 0.029 -2.184
H 142.6 -222.6 -115.5 0.176 0.637 4.114
H -233.8 -75.7 12.9 -1.116 -1.001 3.676
H -266.7 -87.1 -152.9 0.321 0.022 -0.767
H -173.3 48.4 -79.1 -0.216 -0.351 -0.550

**CC(=O)N/C=C\OC(C)=O**

Energy above the relaxed shape: 271 zJ

19
positions, forces
C -52.8 -239.1 248.2 1.258 -1.198 2.210
C 14.4 -108.3 252.6 -7.694 -5.986 -18.987
O 55.2 -53.7 337.5 8.625 9.570 18.962
N 13.8 -42.4 125.7 2.913 2.518 4.985
C 63.5 85.0 106.7 1.326 1.652 -1.540
C 71.6 151.6 -12.3 0.188 -1.415 6.227
O 14.5 90.7 -112.5 -2.614 -3.071 -6.915
C 16.3 149.1 -236.5 2.341 7.179 1.241
C -49.6 72.2 -344.0 -0.089 -4.100 0.821
O 65.4 264.7 -250.1 -2.226 -5.889 0.215
H -112.1 -244.0 339.1 -0.565 -0.428 -0.390
H -104.3 -256.0 158.2 -1.570 -0.252 -1.401
H 23.6 -315.5 255.7 0.255 -0.389 0.180
H -29.0 -82.3 54.5 -3.653 -3.580 -6.331
H 107.0 130.0 192.3 0.342 0.366 0.964
H 109.6 247.1 -31.2 0.928 1.857 0.276
H -51.9 124.7 -436.9 0.713 0.551 -0.638
H 5.5 -29.4 -352.4 -1.584 2.588 -0.135
H -155.5 50.2 -319.0 1.104 0.027 0.256

**N#Cc1ccc(/C=C\C(=O)CCO)cc1**

Energy above the relaxed shape: 407 zJ

26
positions, forces
N 440.7 -158.9 -276.7 -10.872 5.168 3.930
C 332.6 -106.5 -238.5 14.429 -6.723 -5.049
C 217.5 -45.3 -201.5 -9.367 1.344 2.481
C 180.5 86.8 -235.4 7.964 -1.016 -2.783
C 63.4 142.9 -203.9 -1.869 4.312 -0.188
C -27.0 76.0 -126.6 -1.443 -1.641 0.073
C -151.7 134.3 -91.8 -3.344 2.817 2.849
C -224.8 119.6 21.5 -0.055 -2.313 2.639
C -191.7 23.3 139.0 -3.820 -3.966 -1.045
O -272.0 -72.7 169.6 4.137 5.758 -1.691
C -58.9 41.1 210.3 -9.366 -4.810 4.210
C -39.5 -79.8 298.2 8.115 -0.309 0.421
O -25.6 -204.8 226.0 -4.604 0.963 0.248
C -3.7 -57.2 -93.0 -0.106 1.326 -0.643
C 106.3 -118.5 -134.2 9.451 -3.868 -1.177
H 262.0 144.3 -290.8 -2.240 -0.917 1.139
H 45.0 249.3 -234.1 0.081 -1.903 0.497
H -192.8 215.5 -149.4 0.416 0.068 -1.194
H -319.6 171.5 45.1 1.046 -0.188 -1.244
H -67.7 129.7 262.5 0.059 3.094 2.326
H 7.7 50.6 142.0 7.431 0.896 -6.814
H 70.1 -65.6 341.6 -3.459 -0.482 -0.793
H -104.0 -85.8 381.8 -1.473 -0.190 0.840
H -122.4 -229.7 210.3 3.208 0.477 0.169
H -67.8 -118.5 -39.9 -2.672 -0.968 1.621
H 135.9 -226.9 -105.0 -1.653 3.067 -0.823